A relaxed molecule, calculated positions (Å). Atoms in the order of the SMILES, hydrogens last

CC(=O)[C@@H]1O[C@@H]1CN

atom x y z
C1 -1.859 -0.321 1.371
C2 -0.371 -0.463 1.262
O3 0.215 -1.511 1.425
C4 0.427 0.778 0.958
O5 -0.218 1.804 0.202
C6 0.840 1.061 -0.417
C7 0.472 0.121 -1.528
N8 1.535 -0.870 -1.642
H9 -2.089 0.339 2.210
H10 -2.312 -1.295 1.529
H11 -2.257 0.159 0.480
H12 1.050 1.123 1.776
H13 1.756 1.620 -0.563
H14 0.410 0.678 -2.463
H15 -0.523 -0.294 -1.329
H16 1.390 -1.460 -2.448
H17 1.536 -1.467 -0.824

Bonds of each atom but hydrogen, with their lengths:
C1: C2 1.499, H9 1.092, H10 1.086, H11 1.088
C2: C1 1.499, O3 1.212, C4 1.506
O3: C2 1.212
C4: C2 1.506, O5 1.428, C6 1.463, H12 1.085
O5: C4 1.428, C6 1.433
C6: C4 1.463, O5 1.433, C7 1.501, H13 1.083
C7: C6 1.501, N8 1.458, H14 1.090, H15 1.096
N8: C7 1.458, H16 1.009, H17 1.013

Double bond: C2=O3